Enthalpies of homolysis, calculated (gas phase, 298.15 K, some bonds left out, ±2 kJ/mol)

NCOC(=O)C(O)Cc1ccccc1

| bond | radicals formed | enthalpy of homolysis (kJ/mol) |
| --- | --- | --- |
| C-C | NCOC(=O)[CH]O + [CH2]c1ccccc1 | 271.7 |
| C-H | NCOC(=O)[C](O)Cc1ccccc1 + [H] | 344.3 |
| C-C | NCO[C]=O + O[CH]Cc1ccccc1 | 375.0 |
| C-O | NCOC(=O)[CH]Cc1ccccc1 + [OH] | 375.2 |
| C-O | [CH2]N + [O]C(=O)C(O)Cc1ccccc1 | 375.8 |
| C-H | NCOC(=O)C(O)[CH]c1ccccc1 + [H] | 378.0 |
| C-N | [NH2] + [CH2]OC(=O)C(O)Cc1ccccc1 | 382.7 |
| C-H | N[CH]OC(=O)C(O)Cc1ccccc1 + [H] | 408.0 |
| C-O | NC[O] + O=[C]C(O)Cc1ccccc1 | 425.4 |
| C-C | [CH2]C(O)C(=O)OCN + [c]1ccccc1 | 433.3 |
| N-H | [NH]COC(=O)C(O)Cc1ccccc1 + [H] | 433.8 |
| O-H | NCOC(=O)C([O])Cc1ccccc1 + [H] | 458.4 |
| C-H | NCOC(=O)C(O)Cc1[c]cccc1 + [H] | 469.6 |
| C-H | NCOC(=O)C(O)Cc1c[c]ccc1 + [H] | 471.0 |
| C-H | NCOC(=O)C(O)Cc1cc[c]cc1 + [H] | 472.3 |

NCOC(=O)C(O)c1ccccc1

| bond | radicals formed | enthalpy of homolysis (kJ/mol) |
| --- | --- | --- |
| C-H | NCOC(=O)[C](O)c1ccccc1 + [H] | 320.1 |
| C-C | NCO[C]=O + O[CH]c1ccccc1 | 323.0 |
| C-O | NCOC(=O)[CH]c1ccccc1 + [OH] | 329.5 |
| C-C | NCOC(=O)[CH]O + [c]1ccccc1 | 367.8 |
| C-N | [NH2] + [CH2]OC(=O)C(O)c1ccccc1 | 383.8 |
| C-H | N[CH]OC(=O)C(O)c1ccccc1 + [H] | 413.8 |
| C-O | NC[O] + O=[C]C(O)c1ccccc1 | 425.6 |
| N-H | [NH]COC(=O)C(O)c1ccccc1 + [H] | 436.7 |
| O-H | NCOC(=O)C([O])c1ccccc1 + [H] | 463.1 |
| C-H | NCOC(=O)C(O)c1c[c]ccc1 + [H] | 471.3 |
| C-H | NCOC(=O)C(O)c1[c]cccc1 + [H] | 472.4 |
| C-H | NCOC(=O)C(O)c1cc[c]cc1 + [H] | 472.5 |

O=C(O)C(O)C(=O)OCBr

| bond | radicals formed | enthalpy of homolysis (kJ/mol) |
| --- | --- | --- |
| C-Br | [CH2]OC(=O)C(O)C(=O)O + [Br] | 283.9 |
| C-C | O=[C]O + O=C([CH]O)OCBr | 303.7 |
| C-C | O=C(O)[CH]O + O=[C]OCBr | 311.3 |
| C-H | O=C(O)[C](O)C(=O)OCBr + [H] | 323.3 |
| C-O | O=C(O)[CH]C(=O)OCBr + [OH] | 361.9 |
| C-O | [O]C(=O)C(O)C(=O)O + [CH2]Br | 369.6 |
| C-O | O=[C]C(O)C(=O)O + [O]CBr | 401.8 |
| C-H | O=C(O)C(O)C(=O)O[CH]Br + [H] | 420.5 |
| C-O | O=[C]C(O)C(=O)OCBr + [OH] | 457.5 |
| O-H | [O]C(=O)C(O)C(=O)OCBr + [H] | 467.9 |
| O-H | [O]C(C(=O)O)C(=O)OCBr + [H] | 473.2 |

O=C(O)C(O)C(=O)OCCc1ccccc1

| bond | radicals formed | enthalpy of homolysis (kJ/mol) |
| --- | --- | --- |
| C-C | O=[C]O + O=C([CH]O)OCCc1ccccc1 | 313.4 |
| C-C | O=C(O)[CH]O + O=[C]OCCc1ccccc1 | 316.3 |
| C-C | [CH2]OC(=O)C(O)C(=O)O + [CH2]c1ccccc1 | 335.5 |
| C-H | O=C(O)[C](O)C(=O)OCCc1ccccc1 + [H] | 350.2 |
| C-O | O=C(O)[CH]C(=O)OCCc1ccccc1 + [OH] | 365.5 |
| C-H | O=C(O)C(O)C(=O)OC[CH]c1ccccc1 + [H] | 376.0 |
| C-O | [O]C(=O)C(O)C(=O)O + [CH2]Cc1ccccc1 | 395.4 |
| C-H | O=C(O)C(O)C(=O)O[CH]Cc1ccccc1 + [H] | 414.7 |
| C-O | O=[C]C(O)C(=O)O + [O]CCc1ccccc1 | 428.0 |
| C-C | [CH2]COC(=O)C(O)C(=O)O + [c]1ccccc1 | 438.6 |
| C-O | O=[C]C(O)C(=O)OCCc1ccccc1 + [OH] | 458.7 |
| O-H | [O]C(=O)C(O)C(=O)OCCc1ccccc1 + [H] | 463.1 |
| O-H | [O]C(C(=O)O)C(=O)OCCc1ccccc1 + [H] | 468.9 |
| C-H | O=C(O)C(O)C(=O)OCCc1[c]cccc1 + [H] | 471.3 |
| C-H | O=C(O)C(O)C(=O)OCCc1c[c]ccc1 + [H] | 472.3 |
| C-H | O=C(O)C(O)C(=O)OCCc1cc[c]cc1 + [H] | 472.8 |